# Geometry, calculated (gas phase, Å, at the energy minimum)

16
C5H8FNO
C -1.291 0.937 -1.088
H 1.419 0.974 -0.249
C -0.060 -0.131 0.822
H -0.388 0.965 -1.696
H -2.175 -0.223 0.472
H -2.159 0.851 -1.740
C -1.250 -0.208 -0.103
N 1.595 -1.038 -0.706
H -1.205 -1.130 -0.686
C -0.230 -0.171 2.124
O -0.375 -0.210 3.280
H 2.048 0.046 1.101
C 1.334 0.018 0.272
F -1.387 2.148 -0.417
H 2.494 -0.894 -1.146
H 1.629 -1.936 -0.242
SMILES: NCC(=C=O)CCF

17
C5H9NO2
H -2.117 0.436 -1.941
H -1.640 1.350 -0.507
H -0.744 -1.483 -1.167
N 1.630 0.958 0.225
C -0.156 -0.663 0.710
C -1.318 0.575 -1.212
O -0.182 0.980 -1.936
H 2.620 1.070 0.050
H -2.087 -1.085 -0.104
C 1.324 -0.446 0.542
H 1.851 -0.799 1.432
H 0.518 1.169 -1.286
O -1.028 -0.993 3.009
H 1.397 1.545 1.016
C -0.619 -0.831 1.930
C -1.115 -0.737 -0.460
H 1.666 -1.049 -0.301
SMILES: NCC(=C=O)CCO

15
C4H6N2O3
O 1.071 0.773 2.660
C 0.261 -0.588 -1.296
H -0.230 -0.419 -2.260
H 0.490 -1.177 1.380
C -0.296 -0.445 1.226
O -3.084 0.207 -0.722
H 0.611 -1.621 -1.290
C -0.742 -0.398 -0.186
H 1.158 1.242 -1.102
H -1.105 -0.630 1.928
O -0.026 1.900 1.169
N 1.415 0.265 -1.040
H 2.148 0.089 -1.711
C -1.986 -0.063 -0.466
N 0.313 0.864 1.710
SMILES: NCC(=C=O)C[N+](=O)[O-]